## Isomers (calculated, gas phase, 298.15 K)

### C8H10F2O2 (±0.01 eV)

| isomer | ΔH relative to the lowest isomer listed (eV) |
| --- | --- |
| COC(=O)/C=C(\C(F)F)C1CC1 | 0.000 |
| COC(=O)/C=C(/C(F)F)C1CC1 | 0.027 |

### C7H12N2O (±0.009 eV)

| isomer | ΔH relative to the lowest isomer listed (eV) |
| --- | --- |
| C=C(C)[C@H]1N[C@@H]1NC(C)=O | 0.000 |
| C=C(C)[C@H]1N[C@H]1NC(C)=O | 0.132 |

### C12H14BrCl (±0.01 eV)

| isomer | ΔH relative to the lowest isomer listed (eV) |
| --- | --- |
| Clc1ccc([C@@H]2CC[C@H](Br)CC2)cc1 | 0.000 |
| Clc1ccc([C@@H]2CC[C@@H](Br)CC2)cc1 | 0.005 |

### C10H6F6 (±0.011 eV)

| isomer | ΔH relative to the lowest isomer listed (eV) |
| --- | --- |
| FC(F)(F)/C=C/c1cccc(C(F)(F)F)c1 | 0.000 |
| FC(F)(F)/C=C\c1cccc(C(F)(F)F)c1 | 0.169 |

### C9H10O (±0.009 eV)

| isomer | ΔH relative to the lowest isomer listed (eV) |
| --- | --- |
| C/C=C/C=C/c1ccco1 | 0.000 |
| C/C=C\C=C\c1ccco1 | 0.048 |
| C/C=C/C=C\c1ccco1 | 0.077 |
| C/C=C\C=C/c1ccco1 | 0.143 |

### C7H14O2 (±0.018 eV)

| isomer | ΔH relative to the lowest isomer listed (eV) |
| --- | --- |
| COC(=O)CCC(C)C | 0.000 |
| CC[C@H](C)CC(=O)OC | 0.011 |
| CC(C)C[C@H](O)CC=O | 0.502 |
| CC(C)[C@H]1C[C@@H](O)CO1 | 0.664 |
| CCO[C@H]1CCCCO1 | 0.709 |
| OCCC1CCOCC1 | 0.857 |
| CC/C=C(\O)CCCO | 0.911 |
| CC/C=C/[C@H](O)CCO | 1.078 |
| CC/C=C(\O)CCOC | 1.287 |
| C=C(C)COCOCC | 1.608 |
| C=CCC(C)(OC)OC | 1.621 |
| CC/C=C/OCCOC | 1.952 |

### C13H13N3S (±0.03 eV)

| isomer | ΔH relative to the lowest isomer listed (eV) |
| --- | --- |
| c1csc(CCCc2nc3ncccc3[nH]2)c1 | 0.000 |
| Nc1ccc(NC(=S)Nc2ccccc2)cc1 | 0.012 |
| Cc1ccc(NC(=S)Nc2ccncc2)cc1 | 0.197 |
| CN(c1ccccc1)c1nncc2c1CCS2 | 1.365 |

### C10H12O3 (±0.02 eV)

| isomer | ΔH relative to the lowest isomer listed (eV) |
| --- | --- |
| O=C(O)C[C@H](O)Cc1ccccc1 | 0.000 |
| O=C(O)CCCOc1ccccc1 | 0.451 |
| CC(=O)OCCOc1ccccc1 | 0.843 |
| COc1ccc(CCOC=O)cc1 | 1.114 |
| O=C(CCCc1ccccc1)OO | 2.678 |
| CC(=O)OOCc1ccc(C)cc1 | 2.972 |
| CC(=O)OOCCc1ccccc1 | 3.019 |
| COOC(=O)Cc1ccc(C)cc1 | 3.108 |